Tautomers (computed, gas phase, 298.15 K, ±2 kJ/mol)

| tautomer A | tautomer B | ΔH (A to B) (kJ/mol) | ΔG (A to B) (kJ/mol) | B at equilibrium (%) |
| --- | --- | --- | --- | --- |
| N=C(O)c1ccc(-c2ccccc2)cn1 | NC(=O)c1ccc(-c2ccccc2)cn1 | -56.5 | -57.9 | >99 |
| N=C(O)c1ccc(Br)cn1 | NC(=O)c1ccc(Br)cn1 | -49.5 | -52.0 | >99 |
| N=C(O)c1ccc(C(=O)O)cn1 | NC(=O)c1ccc(C(=O)O)cn1 | -48.6 | -50.8 | >99 |